Geometry and vibrations of NNc1cccc(N)c1C(=O)NC(=O)COC(F)(F)F, C10H11F3N4O3 (computed, isolated molecules, Å, at the energy minimum)

31
NNc1cccc(N)c1C(=O)NC(=O)COC(F)(F)F C10H11F3N4O3
N -2.106 1.771 0.899
N -2.511 0.417 0.634
C -1.753 -0.502 1.425
C -2.342 -1.012 2.574
C -1.664 -1.950 3.349
C -0.409 -2.379 2.976
C 0.196 -1.903 1.802
N 1.455 -2.353 1.476
C -0.475 -0.937 1.019
C 0.183 -0.500 -0.248
O 0.834 -1.277 -0.935
N 0.052 0.824 -0.571
C 0.483 1.475 -1.723
O 0.182 2.630 -1.899
C 1.320 0.684 -2.715
O 1.661 1.508 -3.822
C 2.872 2.073 -3.756
F 3.857 1.165 -3.838
F 2.999 2.907 -4.769
F 3.077 2.741 -2.618
H -2.542 2.364 0.203
H -2.408 2.070 1.821
H -3.488 0.295 0.871
H -3.329 -0.674 2.860
H -2.122 -2.343 4.245
H 0.121 -3.107 3.576
H 1.675 -2.333 0.493
H 1.749 -3.183 1.958
H -0.515 1.409 0.048
H 2.202 0.270 -2.232
H 0.745 -0.151 -3.103

Harmonic vibrations (cm^-1): 19, 33, 44, 60, 78, 86, 110, 128, 150, 188, 215, 239, 248, 280, 289, 338, 352, 384, 408, 444, 450, 460, 484, 489, 523, 545, 554, 578, 597, 611, 623, 672, 674, 698, 719, 768, 786, 827, 842, 854, 874, 878, 922, 944, 983, 994, 1033, 1057, 1090, 1109, 1126, 1149, 1164, 1185, 1198, 1234, 1256, 1273, 1305, 1310, 1318, 1335, 1346, 1358, 1433, 1462, 1464, 1500, 1532, 1584, 1620, 1639, 1662, 1667, 1726, 1792, 3105, 3162, 3176, 3181, 3205, 3303, 3446, 3492, 3562, 3568, 3686
Zero-point energy: 143.3 kcal/mol
Entropy at 298.15 K (vibrations below 60 cm^-1 counted as 60): 576.8 J/(mol K)
Rotational constants (GHz): 0.769, 0.157, 0.137